Conformers (computed, gas phase, atoms numbered as in the SMILES, hydrogens last, from a machine-learned potential, ±0.4 kJ/mol):

N#C[C@](N)(CB(O)O)[N+](=O)[O-]

conformer: shape, energy above the lowest (kJ/mol)
1: C2-C3-N4-H12 172°; C2-C3-C5-B6 66°; C3-C5-B6-O7 -155°; C5-B6-O7-H16 -177°; C5-B6-O8-H17 -1°; hydrogen bond O8-H···N4 2.04 Å, 0.00
2: C2-C3-N4-H12 60°; C2-C3-C5-B6 65°; C3-C5-B6-O7 -53°; C5-B6-O7-H16 4°; C5-B6-O8-H17 178°, 6.61
3: C2-C3-N4-H12 55°; C2-C3-C5-B6 -62°; C3-C5-B6-O7 -5°; C5-B6-O7-H16 180°; C5-B6-O8-H17 -1°, 18.18
4: C2-C3-N4-H12 180°; C2-C3-C5-B6 -178°; C3-C5-B6-O7 81°; C5-B6-O7-H16 1°; C5-B6-O8-H17 -4°; hydrogen bond O7-H···O10 2.21 Å, 23.56
5: C2-C3-N4-H12 -68°; C2-C3-C5-B6 63°; C3-C5-B6-O7 20°; C5-B6-O7-H16 -179°; C5-B6-O8-H17 -177°; hydrogen bond N4-H···O7 2.15 Å, 26.29

N#C[C@](N)(CB(O)O)c1ccc(F)cc1

1: C2-C3-N4-H16 -61°; C2-C3-C5-B6 -62°; C3-C5-B6-O7 53°; C5-B6-O7-H20 -1°; C5-B6-O8-H21 -178°, 0.00
2: C2-C3-N4-H16 -66°; C2-C3-C5-B6 172°; C3-C5-B6-O7 -122°; C5-B6-O7-H20 -178°; C5-B6-O8-H21 -6°, 3.29
3: C2-C3-N4-H16 -60°; C2-C3-C5-B6 -63°; C3-C5-B6-O7 -122°; C5-B6-O7-H20 3°; C5-B6-O8-H21 -1°, 11.12
4: C2-C3-N4-H16 -58°; C2-C3-C5-B6 57°; C3-C5-B6-O7 21°; C5-B6-O7-H20 -177°; C5-B6-O8-H21 -178°; hydrogen bond N4-H···O7 2.16 Å, 11.95
5: C2-C3-N4-H16 60°; C2-C3-C5-B6 -62°; C3-C5-B6-O7 -170°; C5-B6-O7-H20 -178°; C5-B6-O8-H21 179°, 17.99

N#C[C@](N)(CBr)OC(F)(F)F

1: C2-C3-N4-H12 -175°; C2-C3-C5-Br6 178°; C2-C3-O7-C8 -46°; C3-O7-C8-F9 -158°, 0.00
2: C2-C3-N4-H12 -176°; C2-C3-C5-Br6 180°; C2-C3-O7-C8 37°; C3-O7-C8-F9 -78°, 3.74
3: C2-C3-N4-H12 177°; C2-C3-C5-Br6 -59°; C2-C3-O7-C8 -41°; C3-O7-C8-F9 -41°, 6.48
4: C2-C3-N4-H12 57°; C2-C3-C5-Br6 62°; C2-C3-O7-C8 -45°; C3-O7-C8-F9 83°, 8.36
5: C2-C3-N4-H12 -66°; C2-C3-C5-Br6 63°; C2-C3-O7-C8 74°; C3-O7-C8-F9 -42°, 12.15

N#C[C@](N)(CBr)c1ccc(Cl)cc1

1: C2-C3-N4-H14 58°; C2-C3-C5-Br6 62°; C2-C3-C7-C8 -157°, 0.00
2: C2-C3-N4-H14 -50°; C2-C3-C5-Br6 -59°; C2-C3-C7-C8 16°, 6.13
3: C2-C3-N4-H14 61°; C2-C3-C5-Br6 -180°; C2-C3-C7-C8 -150°, 10.38
4: C2-C3-N4-H14 70°; C2-C3-C5-Br6 178°; C2-C3-C7-C8 41°, 11.67
5: C2-C3-N4-H14 -175°; C2-C3-C5-Br6 179°; C2-C3-C7-C8 -89°, 15.13

N#C[C@](N)(CBr)c1ccco1

1: C2-C3-N4-H12 -65°; C2-C3-C5-Br6 61°; C2-C3-C7-C8 -136°, 0.00
2: C2-C3-N4-H12 -179°; C2-C3-C5-Br6 180°; C2-C3-C7-C8 -116°, 4.77
3: C2-C3-N4-H12 -50°; C2-C3-C5-Br6 -58°; C2-C3-C7-C8 -7°, 5.12
4: C2-C3-N4-H12 52°; C2-C3-C5-Br6 -64°; C2-C3-C7-C8 -2°, 6.08
5: C2-C3-N4-H12 -72°; C2-C3-C5-Br6 66°; C2-C3-C7-C8 6°, 6.16

N#C[C@](N)(CC(=O)O)C1CCC1

1: C2-C3-N4-H13 -45°; C2-C3-C5-C6 -175°; C3-C5-C6-O7 138°; C5-C6-O8-H17 7°; C2-C3-C9-C10 -52°; hydrogen bond O8-H···N4 1.83 Å, 0.00
2: C2-C3-N4-H13 64°; C2-C3-C5-C6 61°; C3-C5-C6-O7 11°; C5-C6-O8-H17 -179°; C2-C3-C9-C10 50°; hydrogen bond N4-H···O7 2.21 Å, 1.72
3: C2-C3-N4-H13 61°; C2-C3-C5-C6 178°; C3-C5-C6-O7 -12°; C5-C6-O8-H17 178°; C2-C3-C9-C10 -53°; hydrogen bond N4-H···O7 2.21 Å, 3.10
4: C2-C3-N4-H13 -58°; C2-C3-C5-C6 59°; C3-C5-C6-O7 16°; C5-C6-O8-H17 -178°; C2-C3-C9-C10 170°; hydrogen bond N4-H···O7 2.18 Å, 5.58
5: C2-C3-N4-H13 62°; C2-C3-C5-C6 61°; C3-C5-C6-O7 13°; C5-C6-O8-H17 -179°; C2-C3-C9-C10 169°; hydrogen bond N4-H···O7 2.17 Å, 7.35